**Geometry (computed, gas phase, Å, at the energy minimum)**

15
C5H7F3
C 2.0573 -0.9956 -0.1209
H 1.7825 0.8471 -1.0714
F 1.6505 -1.7129 0.9309
F 3.3776 -0.8113 0.0130
H -3.0144 1.4271 0.2042
H -0.7094 1.1304 1.3321
C -2.5255 0.4548 0.2692
H -0.4643 -0.3760 -1.3076
C -0.1416 0.1504 -0.4165
H -2.7554 -0.1061 -0.6345
H 1.5494 0.8834 0.6785
C -1.0498 0.6087 0.4429
H -2.9637 -0.0677 1.1196
C 1.3330 0.3211 -0.2283
F 1.8740 -1.7534 -1.2113

Structure: C/C=C/CC(F)(F)F

15
C5H7F3
H 0.2082 1.3595 -1.5639
H 2.2809 -0.7781 1.2361
H -1.7943 -0.0449 -1.2822
F -2.9126 0.3537 0.9701
H 0.8124 -1.6032 0.7359
C -1.0842 -0.0313 -0.4559
H 2.3262 -1.8753 -0.1307
F -0.9582 0.8369 1.7349
C 0.2430 0.5016 -0.9053
H 2.3086 0.5191 -0.9575
F -1.8656 2.0872 0.2328
C 1.7158 -1.1233 0.3699
C 1.4364 0.0223 -0.5485
H -1.0129 -1.0412 -0.0603
C -1.7037 0.8171 0.6246

Structure: C/C=C\CC(F)(F)F

16
C5H9NO
C -2.2160 -0.2698 0.0329
H -2.8086 1.6588 -0.2368
H -1.0924 1.4551 -0.0541
H -1.1817 -2.0955 -0.0570
H 2.7089 1.5416 0.0351
C 1.3142 -0.0501 0.3781
C -0.9629 -1.0918 0.3028
H 3.4406 -0.0482 0.1210
O -3.3163 -0.7779 -0.0545
C 2.5645 0.4947 -0.2342
N -2.0178 1.0708 -0.0513
H -0.8508 -1.1498 1.3874
H 1.2524 -0.0422 1.4625
C 0.2889 -0.5504 -0.3138
H 0.3447 -0.5663 -1.3983
H 2.5322 0.4212 -1.3197

Structure: C/C=C/CC(N)=O

14
C5H8O
H 0.5470 1.9612 0.0208
C -1.1111 0.7553 -0.3153
H -1.6279 1.6017 -0.7531
C 2.1254 -0.4291 -0.2231
C 0.1290 0.9681 0.1343
H 1.7609 -0.8905 -1.1593
H 0.5006 -0.9512 1.0254
C -1.8866 -0.5226 -0.2746
H -2.1617 -0.8330 -1.2829
H -2.8154 -0.3863 0.2800
C 1.0455 -0.0450 0.7584
H -1.3341 -1.3373 0.1862
O 3.3040 -0.2441 -0.0482
H 1.5246 0.3528 1.6514

Structure: C/C=C\CC=O